Acidities (calculated, isolated molecules, 298.15 K, from a machine-learned potential, ±2 kJ/mol):

CC(=O)Oc1cc([N+](=O)[O-])n[nH]1

ion formed: atom; deprotonation enthalpy (kJ/mol)
CC(=O)Oc1cc([N+](=O)[O-])n[n-]1: N; 1356.7
[CH2-]C(=O)Oc1cc([N+](=O)[O-])n[nH]1: C; 1425.8

CC(=O)c1cc(-c2ccc(N)cc2)[nH]n1

CC(=O)c1cc(-c2ccc(N)cc2)[n-]n1: N; 1414.4
CC(=O)c1cc(-c2ccc([NH-])cc2)[nH]n1: N; 1473.8
[CH2-]C(=O)c1cc(-c2ccc(N)cc2)[nH]n1: C; 1541.2

CC(=O)c1cc(-c2ccccc2)[nH]n1

CC(=O)c1cc(-c2ccccc2)[n-]n1: N; 1402.5
[CH2-]C(=O)c1cc(-c2ccccc2)[nH]n1: C; 1532.2

CC(=O)c1cc(Br)n[nH]1

CC(=O)c1cc(Br)n[n-]1: N; 1392.0
[CH2-]C(=O)c1cc(Br)n[nH]1: C; 1459.6